# Calculated proton affinities (gas phase, 298.15 K, ±0.4 kcal/mol)

## Cc1nnns1

ion formed: atom | proton affinity (kcal/mol)
- Cc1[nH+]nns1: N | 201.4
- Cc1n[nH+]ns1: N | 200.1

## Cc1nc(F)co1

- Cc1[nH+]c(F)co1: N | 205.8

## CC(C)(CN)CBr

- CC(C)(C[NH3+])CBr: N | 222.5

## O=C(CF)NCO

- OCNC(=[OH+])CF: O | 199.8

## CS(=O)(=O)C=CC=N

- CS(=O)(=O)C=CC=[NH2+]: N | 216.4

## NCCNC[N+](=O)[O-]

- [NH3+]CCNC[N+](=O)[O-]: N | 223.7
- NCC[NH2+]C[N+](=O)[O-]: N | 214.2

## OOCc1ccco1

- [OH2+]OCc1ccco1: O | 181.1